Calculated bonds broken and formed (gas phase, 298.15 K, bond dissociation enthalpies in kcal/mol, ±0.6 kcal/mol)

C#CCC=Cc1cccc(C#C)c1 + hydrogen fluoride (F) -> C#Cc1cccc(C=CCF)c1 + acetylene (C#C)
Broken: C-C in C#CCC=Cc1cccc(C#C)c1 105.7, F-H in hydrogen fluoride (F) 136.3
Formed: C-F in C#Cc1cccc(C=CCF)c1 92.7, C-H in acetylene (C#C) 133.2
ΔH = 242.0 - 225.9 = 16.1 kcal/mol

CC(=O)NCNC(=O)OC[N+](=O)[O-] + ammonia (N) -> CC(=O)NCNN + O=COC[N+](=O)[O-]
Broken: N-C in CC(=O)NCNC(=O)OC[N+](=O)[O-] 109.5, N-H in ammonia (N) 107.2
Formed: N-N in CC(=O)NCNN 66.0, C-H in O=COC[N+](=O)[O-] 101.7
ΔH = 216.7 - 167.7 = 49.0 kcal/mol

NC(=O)C1CCC(=O)C(Br)C1 + hydrogen ([H][H]) -> formamide (NC=O) + O=C1CCCCC1Br
Broken: C-C in NC(=O)C1CCC(=O)C(Br)C1 86.8, H-H in hydrogen ([H][H]) 104.1
Formed: C-H in formamide (NC=O) 93.8, C-H in O=C1CCCCC1Br 99.9
ΔH = 190.9 - 193.7 = -2.8 kcal/mol